## Tautomeric equilibria (computed, gas phase, 298.15 K, machine-learned potential, ±3 kJ/mol)

tautomer A: tautomer B, ΔH (A to B) (kJ/mol), ΔG (A to B) (kJ/mol)
- CSc1cccc(C(O)=CCc2ccccc2)c1: CSc1cccc(C(=O)CCc2ccccc2)c1, -48.5, -46.4